**Conformers of C=CCc1cc(C)[nH]n1, computed (gas phase, atoms numbered as in the SMILES, hydrogens last, ±0.4 kJ/mol)**

| conformer | shape | relative energy (kJ/mol) |
| --- | --- | --- |
| 1 | C1-C2-C3-C4 -121°; C2-C3-C4-C5 54° | 0.00 |
| 2 | C1-C2-C3-C4 -6°; C2-C3-C4-C5 -76° | 1.56 |
| 3 | C1-C2-C3-C4 -121°; C2-C3-C4-C5 -74° | 3.40 |